Bond strengths of [C-]#[N+]CC(F)(F)F (computed, isolated molecules, 298.15 K, ±0.4 kcal/mol)

bond: radicals formed, bond dissociation enthalpy (kcal/mol)
C-C: [C-]#[N+][CH2] + F[C](F)F, 89.6
C-F: [C-]#[N+]C[C](F)F + fluorine atom ([F]), 126.8
C-H: [C-]#[N+][CH]C(F)(F)F + hydrogen atom ([H]), 96.9